Bond dissociation enthalpy by substituent (computed, isolated molecules, 298.15 K, ±0.5 kcal/mol)

{"substituent": "mercapto", "molecule": "NC(S)C(=O)OCBr", "product": "NC(S)C(=O)O[CH]Br + [H]", "bond_dissociation_enthalpy_kcal_per_mol": 98.1}
{"substituent": "vinyl", "molecule": "C=CC(N)C(=O)OCBr", "product": "C=CC(N)C(=O)O[CH]Br + [H]", "bond_dissociation_enthalpy_kcal_per_mol": 98.7}
{"substituent": "dimethylamino", "molecule": "CN(C)C(N)C(=O)OCBr", "product": "CN(C)C(N)C(=O)O[CH]Br + [H]", "bond_dissociation_enthalpy_kcal_per_mol": 98.9}
{"substituent": "formyl", "molecule": "NC(C=O)C(=O)OCBr", "product": "NC(C=O)C(=O)O[CH]Br + [H]", "bond_dissociation_enthalpy_kcal_per_mol": 99.1}
{"substituent": "amino", "molecule": "NC(N)C(=O)OCBr", "product": "NC(N)C(=O)O[CH]Br + [H]", "bond_dissociation_enthalpy_kcal_per_mol": 99.3}
{"substituent": "methylsulfonyl", "molecule": "CS(=O)(=O)C(N)C(=O)OCBr", "product": "CS(=O)(=O)C(N)C(=O)O[CH]Br + [H]", "bond_dissociation_enthalpy_kcal_per_mol": 99.4}
{"substituent": "benzyl", "molecule": "NC(Cc1ccccc1)C(=O)OCBr", "product": "NC(Cc1ccccc1)C(=O)O[CH]Br + [H]", "bond_dissociation_enthalpy_kcal_per_mol": 99.5}
{"substituent": "H", "molecule": "NCC(=O)OCBr", "product": "NCC(=O)O[CH]Br + [H]", "bond_dissociation_enthalpy_kcal_per_mol": 99.6}
{"substituent": "ethynyl", "molecule": "C#CC(N)C(=O)OCBr", "product": "C#CC(N)C(=O)O[CH]Br + [H]", "bond_dissociation_enthalpy_kcal_per_mol": 99.6}
{"substituent": "hydroxymethyl", "molecule": "NC(CO)C(=O)OCBr", "product": "NC(CO)C(=O)O[CH]Br + [H]", "bond_dissociation_enthalpy_kcal_per_mol": 99.7}
{"substituent": "methylthio", "molecule": "CSC(N)C(=O)OCBr", "product": "CSC(N)C(=O)O[CH]Br + [H]", "bond_dissociation_enthalpy_kcal_per_mol": 99.8}
{"substituent": "fluoro", "molecule": "NC(F)C(=O)OCBr", "product": "NC(F)C(=O)O[CH]Br + [H]", "bond_dissociation_enthalpy_kcal_per_mol": 99.8}
{"substituent": "bromo", "molecule": "NC(Br)C(=O)OCBr", "product": "NC(Br)C(=O)O[CH]Br + [H]", "bond_dissociation_enthalpy_kcal_per_mol": 99.8}
{"substituent": "chloro", "molecule": "NC(Cl)C(=O)OCBr", "product": "NC(Cl)C(=O)O[CH]Br + [H]", "bond_dissociation_enthalpy_kcal_per_mol": 99.8}
{"substituent": "trifluoromethyl", "molecule": "NC(C(=O)OCBr)C(F)(F)F", "product": "NC(C(=O)O[CH]Br)C(F)(F)F + [H]", "bond_dissociation_enthalpy_kcal_per_mol": 99.9}
{"substituent": "aminomethyl", "molecule": "NCC(N)C(=O)OCBr", "product": "NCC(N)C(=O)O[CH]Br + [H]", "bond_dissociation_enthalpy_kcal_per_mol": 100.0}
{"substituent": "cyano", "molecule": "N#CC(N)C(=O)OCBr", "product": "N#CC(N)C(=O)O[CH]Br + [H]", "bond_dissociation_enthalpy_kcal_per_mol": 100.0}
{"substituent": "carbamoyl", "molecule": "NC(=O)C(N)C(=O)OCBr", "product": "NC(=O)C(N)C(=O)O[CH]Br + [H]", "bond_dissociation_enthalpy_kcal_per_mol": 100.2}
{"substituent": "carboxy", "molecule": "NC(C(=O)O)C(=O)OCBr", "product": "NC(C(=O)O)C(=O)O[CH]Br + [H]", "bond_dissociation_enthalpy_kcal_per_mol": 100.4}
{"substituent": "methoxycarbonyl", "molecule": "COC(=O)C(N)C(=O)OCBr", "product": "COC(=O)C(N)C(=O)O[CH]Br + [H]", "bond_dissociation_enthalpy_kcal_per_mol": 101.6}